Bond lengths and angles of CONc1nnnc(S[C@H](C#N)C(=O)O)c1OC(F)(F)F, calculated (gas phase, atoms numbered as in the SMILES, hydrogens last):

bond,length (Å)
C1-O2,1.428
O2-N3,1.395
N3-C4,1.369
C4:N5,1.346
N5:N6,1.310
N6:N7,1.317
N7:C8,1.343
C8-S9,1.747
S9-C10,1.810
C10-C11,1.461
C11#N12,1.156
C10-C13,1.534
C13=O14,1.194
C13-O15,1.336
C8:C16,1.378
C16-O17,1.387
O17-C18,1.362
C18-F19,1.312
C18-F20,1.337
C18-F21,1.324
C16:C4,1.390

angle,value (degrees)
C1-O2-N3,109.4
O2-N3-C4,115.7
N3-C4-N5,117.7
N3-C4-C16,121.8
N5-C4-C16,120.3
C4-N5-N6,120.0
N5-N6-N7,122.4
N6-N7-C8,119.7
N7-C8-S9,118.6
N7-C8-C16,120.9
S9-C8-C16,120.5
C8-S9-C10,97.8
S9-C10-C11,107.1
S9-C10-C13,112.7